# Computed geometry (gas phase, Å, at the energy minimum)

25
C9H13NO2
H 1.6823 1.4799 0.7353
H -1.8397 1.2186 0.3458
C -0.6231 0.9095 -1.3237
C 2.3757 0.7630 0.3184
H 0.2631 0.4601 -1.7511
H -3.0820 1.8528 -3.6604
C 0.8463 -2.0974 1.5299
H 2.7041 -1.2022 -0.3326
H -0.8342 2.5081 -2.7964
H 1.4717 -2.3453 3.6274
H -3.1363 0.4675 -2.4446
O -0.2628 -2.3530 2.3898
C -2.7274 1.4285 -2.7295
H 0.2600 -1.5774 -0.4502
N -0.3009 -0.0708 0.8889
O -2.6001 2.3644 -1.6551
H 0.7875 -0.6877 3.2100
H 1.3742 -2.9885 1.2096
C 0.6488 -1.0594 0.4401
H 3.3732 1.0972 0.0740
H -0.9210 -0.4566 1.5865
C -0.9691 0.7084 -0.0455
C 0.9142 -1.7270 2.9374
C 2.0043 -0.4951 0.1001
C -1.4087 1.8025 -2.2040
SMILES: C=C[C@H](N/C=C/[C@H]1CO1)[C@H]1CO1

25
C9H13NO2
H 0.9667 -0.3403 2.0428
H -1.8735 1.5742 4.4624
H -0.7836 2.7214 2.5282
O 0.0658 1.1804 3.6882
C 0.1426 -0.4445 -1.2471
C 0.7969 0.8022 -1.7842
C 0.3241 -2.9875 -1.7969
H -1.0508 1.3178 0.4383
H 1.5436 -1.2651 0.0176
H 0.6370 2.7382 -2.6024
C -0.7029 1.6400 2.5761
C -0.4830 0.9546 1.2836
H -0.9366 -0.2741 -1.1756
H -0.9544 1.9035 -2.1742
H 0.1258 -3.2185 -0.7596
C 0.3949 -0.0517 1.1704
C 0.3641 -1.5902 -2.2125
O 1.5779 -2.3242 -2.0327
C -1.3509 0.9845 3.7196
H 0.1429 -1.3520 -3.2468
H 0.0767 -3.7474 -2.5258
C 0.1276 1.8705 -2.2097
H 1.8812 0.7842 -1.8181
H -1.6668 -0.0445 3.6038
N 0.6347 -0.8314 0.0544
SMILES: C=C[C@H](N/C=C/[C@H]1CO1)[C@@H]1CO1

25
C11H7ClN6
N 0.0627 -1.0661 -0.5954
H -1.3290 -0.4742 0.8443
C 0.8686 1.1412 0.2279
N -2.1129 -2.6594 -1.6808
N -3.3392 -1.8910 0.0715
C -0.4524 2.9907 0.3376
Cl -3.9262 -4.2453 -2.8759
C 3.2369 1.3170 0.8664
N -4.0642 -2.7331 -0.6897
C -3.3131 -3.1691 -1.7183
H 2.4822 -1.8057 -0.2138
H 4.3798 -0.4716 0.6666
H -5.0198 -2.9486 -0.4691
C 1.0703 -0.2396 -0.0792
N 0.5211 3.8148 0.8103
C 1.9644 1.9021 0.6938
C 3.4117 -0.0061 0.5507
C -2.1727 -1.8765 -0.5608
H 4.0540 1.9206 1.2377
H -1.4190 3.4520 0.1864
C -1.0826 -1.0583 -0.0401
H 2.4972 3.8963 1.3465
C 1.6984 3.2624 0.9755
N -0.3517 1.7181 0.0478
C 2.3356 -0.7706 0.0603
SMILES: Clc1nc(/C=N/c2cccc3cncnc23)n[nH]1